Calculated enthalpies of isomers (isolated molecules, 298.15 K):

**C4H7NO4 (±0.008 eV)**

isomer: enthalpy above the lowest of these (eV)
O=[N+]([O-])[C@H]1O[C@@H]1CCO: 0.000
O=[N+]([O-])[C@H]1O[C@H]1CCO: 0.029

**C13H16O (±0.01 eV)**

CC(C)/C=C/C(=O)Cc1ccccc1: 0.000
CC(C)/C=C\C(=O)Cc1ccccc1: 0.089

**C4H7NO3 (±0.008 eV)**

O=C(O)CC/N=C/O: 0.000
O=C(O)CC/N=C\O: 0.031

**C4H6N2O2 (±0.016 eV)**

COc1nc(N)co1: 0.000
COc1coc(N)n1: 0.015
Nc1cc(CO)no1: 0.754
NCc1cc(O)no1: 0.775
COc1cc(N)on1: 0.977
COc1cc(N)no1: 1.047

**C14H18 (±0.01 eV)**

C(=C/C1CCC1)/CCc1ccccc1: 0.000
C(=C\C1CCC1)/CCc1ccccc1: 0.004

**C4H13PSi (±0.013 eV)**

C[P@H][Si](C)(C)C: 0.000
C[Si](C)(C)CP: 0.104
CC[SiH2]P(C)C: 0.864
CP(C)CC[SiH3]: 1.138

**C7H15NO2 (±0.02 eV)**

CC(C)CC(=O)N(C)CO: 0.000
CCCOC(=O)CN(C)C: 0.576
CC(=O)C[C@H](O)CN(C)C: 0.779

**C16H29N2O2PS (±0.014 eV)**

CC(=O)N[C@H]1CCCC[C@]2([P@@](C)CNO)[C@@H]3CSC[C@H](C)[C@@]132: 0.000
CC(=O)N[C@H]1CCCC[C@]2([P@@](C)CNO)[C@@H]3CSC[C@@H](C)[C@@]132: 0.017
CC(=O)N[C@H]1CCCC[C@@]2([P@](C)CNO)[C@H]3CSC[C@H](C)[C@]312: 0.197
CC(=O)N[C@H]1CCCC[C@]2([P@](C)CNO)[C@H]3CSC[C@@H](C)[C@]312: 0.669